**Reaction thermochemistry, computed (gas phase, 298.15 K, ±0.7 kcal/mol)**

{"reaction": "CC(C)c1cc(C(=O)O)nc(CO)n1 + chlorine, ClCl → CC(C)c1cc(C(=O)O)nc(C(O)Cl)n1 + hydrogen chloride, Cl", "heat_of_reaction_kcal_per_mol": -32.4}
{"reaction": "CC(C)c1cc(C(=O)O)nc(CO)n1 + chlorine, ClCl → CC(C)c1nc(CO)nc(C(=O)O)c1Cl + hydrogen chloride, Cl", "heat_of_reaction_kcal_per_mol": -22.5}
{"reaction": "CC(C)c1cc(C(=O)O)nc(CO)n1 + nitric acid, O[N+](=O)[O-] → CC(C)c1nc(CO)nc(C(=O)O)c1[N+](=O)[O-] + water, O", "heat_of_reaction_kcal_per_mol": -18.7}
{"reaction": "CCc1cccc(C#N)n1 + chlorine, ClCl → CC(Cl)c1cccc(C#N)n1 + hydrogen chloride, Cl", "heat_of_reaction_kcal_per_mol": -29.3}
{"reaction": "CCc1cccc(C#N)n1 + water, O → CCc1cccc(C(N)=O)n1", "heat_of_reaction_kcal_per_mol": -24.2}
{"reaction": "CCc1cccc(C#N)n1 + chlorine, ClCl → N#Cc1cccc(CCCl)n1 + hydrogen chloride, Cl", "heat_of_reaction_kcal_per_mol": -28.8}
{"reaction": "CC#CCN(C=O)CCF + hydrogen peroxide, OO → CC#CCN(CCF)C(=O)O + water, O", "heat_of_reaction_kcal_per_mol": -82.0}
{"reaction": "CC#CCN(C=O)CCF + water, O → CC#CCNCCF + formic acid, O=CO", "heat_of_reaction_kcal_per_mol": 7.5}
{"reaction": "CC#CCN(C=O)CCF + methane, C → propyne, C#CC + CCN(C=O)CCF", "heat_of_reaction_kcal_per_mol": 3.9}
{"reaction": "CC#CCN(C=O)CCF + chlorine, ClCl → CC#CCN(C=O)C(Cl)CF + hydrogen chloride, Cl", "heat_of_reaction_kcal_per_mol": -28.0}